## Calculated conformers (gas phase, atoms numbered as in the SMILES, hydrogens last, machine-learned potential, ±0.4 kJ/mol)

### O=[N+]([O-])c1ccc(C/C(CO)=N/O)cc1

conformer: shape | relative energy (kJ/mol)
1: O1-N2-C4-C5 0°; C6-C7-C8-C9 62°; C7-C8-C9-C10 63°; C8-C9-C10-O11 116°; C9-C10-O11-H22 61°; hydrogen bond O11-H···O13 2.13 Å | 0.0
2: O1-N2-C4-C5 -179°; C6-C7-C8-C9 -123°; C7-C8-C9-C10 69°; C8-C9-C10-O11 5°; C9-C10-O11-H22 -76° | 0.0
3: O1-N2-C4-C5 180°; C6-C7-C8-C9 125°; C7-C8-C9-C10 -61°; C8-C9-C10-O11 120°; C9-C10-O11-H22 61°; hydrogen bond O11-H···O13 2.08 Å | 0.8
4: O1-N2-C4-C5 2°; C6-C7-C8-C9 -79°; C7-C8-C9-C10 -65°; C8-C9-C10-O11 -37°; C9-C10-O11-H22 -82° | 3.0

### O=[N+]([O-])c1ccc(C/C(CO)=N\O)cc1

1: O1-N2-C4-C5 -179°; C6-C7-C8-C9 77°; C7-C8-C9-C10 81°; C8-C9-C10-O11 59°; C9-C10-O11-H22 70° | 0.0
2: O1-N2-C4-C5 0°; C6-C7-C8-C9 69°; C7-C8-C9-C10 81°; C8-C9-C10-O11 61°; C9-C10-O11-H22 70° | 0.0
3: O1-N2-C4-C5 0°; C6-C7-C8-C9 61°; C7-C8-C9-C10 81°; C8-C9-C10-O11 -175°; C9-C10-O11-H22 -3°; hydrogen bond O11-H···N12 2.05 Å | 0.4
4: O1-N2-C4-C5 1°; C6-C7-C8-C9 81°; C7-C8-C9-C10 86°; C8-C9-C10-O11 -176°; C9-C10-O11-H22 -3°; hydrogen bond O11-H···N12 2.05 Å | 0.6